Heats of reaction (computed, isolated molecules, 298.15 K, ±0.6 kcal/mol)

reaction: type; reaction enthalpy (kcal/mol)
CSc1cccnc1C + nitric acid (O[N+](=O)[O-]) -> CSc1c([N+](=O)[O-])ccnc1C + water (O): nitration of the aromatic ring with nitric acid; -24.8
CSc1cccnc1C + chlorine (ClCl) -> Cc1ncccc1SCCl + hydrogen chloride (Cl): chlorination of a saturated carbon; -27.3
CSc1cccnc1C + nitric acid (O[N+](=O)[O-]) -> CSc1cc([N+](=O)[O-])cnc1C + water (O): nitration of the aromatic ring with nitric acid; -28.2
CSc1cccnc1C + chlorine (ClCl) -> CSc1ccc(Cl)nc1C + hydrogen chloride (Cl): chlorination of the aromatic ring; -30.9
C=CCC(F)OC(C)=O + bromine (BrBr) -> CC(=O)OC(F)CC(Br)CBr: addition of bromine to the C=C bond; -29.2
C=CCC(F)OC(C)=O + hydrogen ([H][H]) -> CCCC(F)OC(C)=O: hydrogenation of the C=C bond; -30.6
C=CCC(F)OC(C)=O + 1,3-butadiene (C=CC=C) -> CC(=O)OC(F)CC1CC=CCC1: Diels-Alder reaction with 1,3-butadiene; -39.9
C=CCC(F)OC(C)=O + water (O) -> CC(=O)OC(F)CCCO: addition of water to the C=C bond; -8.6
OC1CCO1 + chlorine (ClCl) -> OC1CC(Cl)O1 + hydrogen chloride (Cl): chlorination of a saturated carbon; -33.4
OC1CCO1 + chlorine (ClCl) -> OC1(Cl)CCO1 + hydrogen chloride (Cl): chlorination of a saturated carbon; -35.2
OC1CCO1 -> O=C1CCO1 + hydrogen ([H][H]): loss of hydrogen from the alcohol; 0.0
OC1CCO1 -> C1=COC1 + water (O): loss of water; 22.4
O=Cc1ccc(S)nn1 + methane (C) -> formaldehyde (C=O) + Cc1ccc(S)nn1: exchange of groups with methane; 10.1
O=Cc1ccc(S)nn1 + chlorine (ClCl) -> O=Cc1nnc(S)cc1Cl + hydrogen chloride (Cl): chlorination of the aromatic ring; -24.1
O=Cc1ccc(S)nn1 + hydroxylamine (NO) -> ON=Cc1ccc(S)nn1 + water (O): oxime formation; -13.8
O=Cc1ccc(S)nn1 + methylamine (CN) -> CN=Cc1ccc(S)nn1 + water (O): imine formation with methylamine; -7.1